Conformers, computed (isolated molecules, atoms numbered as in the SMILES, hydrogens last, ±0.004 eV):

**C=C/C=C\O[C@@H](C=C)S(C)(=O)=O**

conformer,shape,ΔE (eV)
1,C1-C2-C3-C4 180°; C3-C4-O5-C6 -179°; C4-O5-C6-C7 156°; O5-C6-C7-C8 -1°; O5-C6-S9-C10 -56°,0.000
2,C1-C2-C3-C4 180°; C3-C4-O5-C6 -163°; C4-O5-C6-C7 91°; O5-C6-C7-C8 0°; O5-C6-S9-C10 -55°,0.064
3,C1-C2-C3-C4 -178°; C3-C4-O5-C6 178°; C4-O5-C6-C7 157°; O5-C6-C7-C8 -163°; O5-C6-S9-C10 -61°,0.074
4,C1-C2-C3-C4 3°; C3-C4-O5-C6 169°; C4-O5-C6-C7 156°; O5-C6-C7-C8 -3°; O5-C6-S9-C10 -54°,0.081
5,C1-C2-C3-C4 -180°; C3-C4-O5-C6 -175°; C4-O5-C6-C7 80°; O5-C6-C7-C8 7°; O5-C6-S9-C10 57°,0.104

**O=C(O)c1nc(C2CC2)co1**

conformer,shape,ΔE (eV)
1,O1-C2-O3-H12 0°; O1-C2-C4-N5 -180°; N5-C6-C7-C8 -34°,0.000
2,O1-C2-O3-H12 -180°; O1-C2-C4-N5 179°; N5-C6-C7-C8 -165°; hydrogen bond O3-H···N5 2.15 Å,0.013
3,O1-C2-O3-H12 -180°; O1-C2-C4-N5 -180°; N5-C6-C7-C8 39°; hydrogen bond O3-H···N5 2.15 Å,0.059
4,O1-C2-O3-H12 0°; O1-C2-C4-N5 -180°; N5-C6-C7-C8 145°,0.098
5,O1-C2-O3-H12 0°; O1-C2-C4-N5 0°; N5-C6-C7-C8 136°,0.125

18
O=C(O)c1nc(C2CC2)co1 conformer 1, 0.000 eV
O 1.95 -3.55 0.80
C 1.75 -2.57 0.13
O 2.37 -2.29 -1.02
C 0.76 -1.53 0.47
N 0.46 -0.45 -0.18
C -0.52 0.16 0.58
C -1.14 1.43 0.18
C -0.29 2.44 -0.54
C -1.35 1.69 -1.29
C -0.75 -0.62 1.67
O 0.07 -1.71 1.61
H 2.99 -3.02 -1.17
H -1.89 1.80 0.86
H 0.73 2.16 -0.73
H -0.47 3.48 -0.32
H -2.25 2.22 -1.58
H -1.01 0.92 -1.97
H -1.41 -0.55 2.52

18
O=C(O)c1nc(C2CC2)co1 conformer 2, 0.013 eV
O -2.39 -1.31 3.41
C -2.34 -1.18 2.23
O -3.29 -1.63 1.39
C -1.24 -0.49 1.51
N -1.16 -0.35 0.22
C 0.03 0.34 0.02
C 0.50 0.69 -1.33
C 1.92 1.13 -1.52
C 1.49 -0.22 -2.02
C 0.59 0.56 1.23
O -0.21 0.02 2.20
H -3.02 -1.40 0.49
H -0.25 1.14 -1.96
H 2.57 1.17 -0.66
H 2.11 1.91 -2.25
H 1.38 -0.36 -3.08
H 1.83 -1.08 -1.46
H 1.48 1.06 1.57

18
O=C(O)c1nc(C2CC2)co1 conformer 3, 0.059 eV
O -4.17 0.52 0.96
C -3.06 0.96 0.87
O -2.70 2.16 1.34
C -1.93 0.24 0.24
N -0.72 0.70 0.13
C -0.02 -0.31 -0.51
C 1.42 -0.20 -0.85
C 2.34 0.46 0.13
C 2.43 -1.02 -0.10
C -0.88 -1.32 -0.75
O -2.11 -0.98 -0.28
H -1.76 2.29 1.14
H 1.63 -0.03 -1.90
H 1.90 0.80 1.05
H 3.13 1.08 -0.26
H 2.05 -1.67 0.68
H 3.27 -1.41 -0.65
H -0.79 -2.29 -1.21

18
O=C(O)c1nc(C2CC2)co1 conformer 4, 0.098 eV
O -0.55 2.29 -3.55
C -0.74 1.21 -3.07
O -1.34 0.19 -3.71
C -0.35 0.84 -1.70
N -0.50 -0.30 -1.09
C 0.04 -0.09 0.17
C 0.05 -1.16 1.18
C 1.20 -1.28 2.13
C -0.13 -0.82 2.63
C 0.49 1.19 0.23
O 0.25 1.79 -0.97
H -1.56 0.52 -4.59
H -0.40 -2.08 0.83
H 1.99 -0.55 2.03
H 1.53 -2.27 2.40
H -0.24 0.23 2.87
H -0.71 -1.49 3.24
H 0.97 1.78 0.98

**C[C@@H](NOC(=O)CNO)OC(F)(F)N(OC(F)(F)F)c1nn[nH]n1**

conformer,shape,ΔE (eV)
1,C1-C2-N3-O4 -164°; C2-N3-O4-C5 -131°; N3-O4-C5-O6 -4°; O4-C5-C7-N8 174°; C5-C7-N8-O9 80°; hydrogen bond N23-H···O9 1.89 Å,0.000
2,C1-C2-N3-O4 64°; C2-N3-O4-C5 106°; N3-O4-C5-O6 6°; O4-C5-C7-N8 -154°; C5-C7-N8-O9 -160°; hydrogen bond N3-H···O6 2.05 Å,0.110
3,C1-C2-N3-O4 62°; C2-N3-O4-C5 105°; N3-O4-C5-O6 4°; O4-C5-C7-N8 -151°; C5-C7-N8-O9 63°; hydrogen bond N3-H···O6 2.03 Å,0.126
4,C1-C2-N3-O4 66°; C2-N3-O4-C5 -110°; N3-O4-C5-O6 7°; O4-C5-C7-N8 38°; C5-C7-N8-O9 54°,0.207
5,C1-C2-N3-O4 60°; C2-N3-O4-C5 109°; N3-O4-C5-O6 3°; O4-C5-C7-N8 -179°; C5-C7-N8-O9 -74°; hydrogen bond N3-H···O6 2.02 Å,0.210

**C#CCCS(=O)(=O)C=C**

conformer,shape,ΔE (eV)
1,C2-C3-C4-S5 180°; C3-C4-S5-O6 44°; C4-S5-C8-C9 113°,0.000
2,C2-C3-C4-S5 180°; C3-C4-S5-O6 63°; C4-S5-C8-C9 113°,0.006
3,C2-C3-C4-S5 178°; C3-C4-S5-O6 -179°; C4-S5-C8-C9 109°,0.025
4,C2-C3-C4-S5 84°; C3-C4-S5-O6 179°; C4-S5-C8-C9 119°,0.033
5,C2-C3-C4-S5 -75°; C3-C4-S5-O6 51°; C4-S5-C8-C9 113°,0.101

17
C#CCCS(=O)(=O)C=C conformer 1, 0.000 eV
C -2.74 1.01 2.39
C -1.75 0.59 1.85
C -0.57 0.07 1.16
C -0.94 -0.49 -0.20
S 0.46 -1.12 -1.09
O 1.26 -1.89 -0.17
O -0.03 -1.71 -2.30
C 1.36 0.32 -1.53
C 2.55 0.56 -0.99
H -3.61 1.38 2.88
H 0.16 0.87 1.05
H -0.10 -0.71 1.76
H -1.61 -1.35 -0.11
H -1.42 0.24 -0.84
H 0.89 0.94 -2.28
H 3.13 1.42 -1.30
H 2.96 -0.12 -0.26

17
C#CCCS(=O)(=O)C=C conformer 2, 0.006 eV
C -2.18 -1.29 -3.07
C -1.37 -1.36 -2.19
C -0.38 -1.41 -1.11
C -0.22 -0.03 -0.47
S 0.98 -0.12 0.83
O 2.24 -0.50 0.25
O 0.42 -0.90 1.90
C 1.13 1.54 1.37
C 0.71 1.89 2.58
H -2.90 -1.25 -3.85
H 0.58 -1.75 -1.50
H -0.70 -2.12 -0.35
H -1.15 0.33 -0.04
H 0.15 0.70 -1.20
H 1.62 2.21 0.67
H 0.24 1.15 3.23
H 0.83 2.90 2.95

17
C#CCCS(=O)(=O)C=C conformer 3, 0.025 eV
C -1.66 -3.39 0.77
C -1.26 -2.41 0.20
C -0.74 -1.21 -0.46
C 0.53 -0.72 0.23
S 1.25 0.69 -0.58
O 2.44 1.03 0.15
O 1.30 0.42 -1.98
C 0.07 1.97 -0.33
C 0.34 2.97 0.50
H -2.03 -4.25 1.26
H -1.50 -0.44 -0.44
H -0.52 -1.43 -1.51
H 1.32 -1.48 0.18
H 0.37 -0.45 1.27
H -0.82 1.91 -0.94
H -0.35 3.79 0.62
H 1.27 2.99 1.05

17
C#CCCS(=O)(=O)C=C conformer 4, 0.033 eV
C -0.34 2.08 -1.77
C -0.43 0.88 -1.66
C -0.51 -0.57 -1.55
C 0.65 -1.19 -0.77
S 0.44 -1.18 1.00
O 1.60 -1.82 1.55
O -0.87 -1.69 1.28
C 0.49 0.51 1.46
C -0.57 1.07 2.04
H -0.27 3.14 -1.86
H -0.50 -0.99 -2.56
H -1.45 -0.87 -1.09
H 1.60 -0.71 -0.99
H 0.74 -2.26 -0.98
H 1.43 1.01 1.29
H -1.47 0.50 2.19
H -0.53 2.09 2.38

**CO[C@@H]1[C@@H]2N[C@@H](F)OC[C@@H]2NC[C@]1(Br)N(C)C**

conformer,shape,ΔE (eV)
1,C1-O2-C3-C4 -143°; C12-C13-N15-C16 178°; hydrogen bond N11-H···O2 2.29 Å,0.000
2,C1-O2-C3-C4 -86°; C12-C13-N15-C16 165°,0.073
3,C1-O2-C3-C4 -78°; C12-C13-N15-C16 174°,0.076
4,C1-O2-C3-C4 74°; C12-C13-N15-C16 48°,0.151
5,C1-O2-C3-C4 -118°; C12-C13-N15-C16 -178°,0.166

**CO[C@@H]1[C@H]2N[C@@H](F)OC[C@@H]2NC[C@]1(Br)N(C)C**

conformer,shape,ΔE (eV)
1,C1-O2-C3-C4 -104°; C12-C13-N15-C16 52°; O2 on C3 equatorial; N5 on C4 equatorial; C9 on C10 equatorial; Br14 on C13 equatorial; N15 on C13 axial; C3 on C4 equatorial; F7 on C6 equatorial; N11 on C10 equatorial,0.000
2,C1-O2-C3-C4 -152°; C12-C13-N15-C16 172°,0.065
3,C1-O2-C3-C4 -70°; C12-C13-N15-C16 -178°,0.282